Proton affinities (computed, isolated molecules, 298.15 K, machine-learned potential, ±1.9 kJ/mol)

CC=NCN(C)C

ion formed	atom	proton affinity (kJ/mol)
CC=NC[NH+](C)C	N	969.0
CC=[NH+]CN(C)C	N	948.6

CC=NCOC(C)=O

ion formed	atom	proton affinity (kJ/mol)
CC=[NH+]COC(C)=O	N	932.1
CC=NC[OH+]C(C)=O	O	774.3